Calculated bond lengths and angles (gas phase, atoms numbered as in the SMILES, hydrogens last)

**OB(O)[C@@]12COCN[C@@H]1CC[C@H](C(F)F)C2**

bond     length (Å)
O1-B2    1.367
B2-O3    1.362
B2-C4    1.588
C4-C5    1.541
C5-O6    1.415
O6-C7    1.421
C7-N8    1.435
N8-C9    1.464
C9-C10   1.523
C10-C11  1.527
C11-C12  1.526
C12-C13  1.507
C13-F14  1.364
C13-F15  1.361
C12-C16  1.528
C9-C4    1.551
C16-C4   1.534

angle      value (degrees)
O1-B2-O3   117.3
O1-B2-C4   124.1
O3-B2-C4   118.5
B2-C4-C5   106.6
B2-C4-C9   111.1
B2-C4-C16  112.4
C5-C4-C9   107.1
C5-C4-C16  109.5
C9-C4-C16  109.9
C4-C5-O6   112.4
C5-O6-C7   109.9
O6-C7-N8   113.8
C7-N8-C9   111.4
N8-C9-C10  110.0

**OB(O)[C@@]12COCN[C@H]1CC[C@@H](C(F)F)C2**

bond     length (Å)
O1-B2    1.365
B2-O3    1.354
B2-C4    1.601
C4-C5    1.534
C5-O6    1.423
O6-C7    1.400
C7-N8    1.461
N8-C9    1.467
C9-C10   1.516
C10-C11  1.527
C11-C12  1.532
C12-C13  1.513
C13-F14  1.358
C13-F15  1.366
C12-C16  1.536
C9-C4    1.534
C16-C4   1.535

angle      value (degrees)
O1-B2-O3   119.7
O1-B2-C4   116.7
O3-B2-C4   123.6
B2-C4-C5   105.5
B2-C4-C9   113.3
B2-C4-C16  113.6
C5-C4-C9   105.8
C5-C4-C16  109.5
C9-C4-C16  108.8
C4-C5-O6   110.7
C5-O6-C7   111.2
O6-C7-N8   110.5
C7-N8-C9   109.2
N8-C9-C10  112.8

**OB(O)[C@@]12COCN[C@H]1CC[C@H](C(F)F)C2**

bond     length (Å)
O1-B2    1.368
B2-O3    1.353
B2-C4    1.600
C4-C5    1.533
C5-O6    1.422
O6-C7    1.400
C7-N8    1.460
N8-C9    1.467
C9-C10   1.517
C10-C11  1.527
C11-C12  1.529
C12-C13  1.507
C13-F14  1.364
C13-F15  1.362
C12-C16  1.530
C9-C4    1.536
C16-C4   1.529

angle      value (degrees)
O1-B2-O3   119.5
O1-B2-C4   117.2
O3-B2-C4   123.3
B2-C4-C5   107.8
B2-C4-C9   112.5
B2-C4-C16  111.8
C5-C4-C9   106.2
C5-C4-C16  110.0
C9-C4-C16  108.4
C4-C5-O6   111.2
C5-O6-C7   111.0
O6-C7-N8   110.3
C7-N8-C9   109.3
N8-C9-C10  112.5

**CC(=O)NCC(=O)/N=C/c1cccs1**

bond     length (Å)
C1-C2    1.508
C2=O3    1.219
C2-N4    1.355
N4-C5    1.434
C5-C6    1.503
C6=O7    1.212
C6-N8    1.409
N8=C9    1.283
C9-C10   1.438
C10:C11  1.377
C11:C12  1.413
C12:C13  1.371
C13:S14  1.706
S14:C10  1.719

angle        value (degrees)
C1-C2-O3     122.6
C1-C2-N4     115.6
O3-C2-N4     121.8
C2-N4-C5     121.1
N4-C5-C6     109.6
C5-C6-O7     122.9
C5-C6-N8     112.8
O7-C6-N8     124.2
C6-N8-C9     115.2
N8-C9-C10    122.1
C9-C10-C11   126.4
C9-C10-S14   122.1
C11-C10-S14  111.6
C10-C11-C12  112.6

**CC(=O)NCC(=O)/N=C\c1cccs1**

bond     length (Å)
C1-C2    1.505
C2=O3    1.219
C2-N4    1.365
N4-C5    1.436
C5-C6    1.526
C6=O7    1.208
C6-N8    1.389
N8=C9    1.275
C9-C10   1.454
C10:C11  1.378
C11:C12  1.413
C12:C13  1.371
C13:S14  1.702
S14:C10  1.726

angle        value (degrees)
C1-C2-O3     122.5
C1-C2-N4     115.7
O3-C2-N4     121.8
C2-N4-C5     119.1
N4-C5-C6     112.1
C5-C6-O7     122.7
C5-C6-N8     113.3
O7-C6-N8     123.6
C6-N8-C9     125.4
N8-C9-C10    129.0
C9-C10-C11   131.4
C9-C10-S14   117.5
C11-C10-S14  111.0
C10-C11-C12  112.3

**N#C[C@@H](C[N+](=O)[O-])C1CC1**

bond    length (Å)
N1#C2   1.156
C2-C3   1.465
C3-C4   1.527
C4-N5   1.496
N5=O6   1.222
N5-O7   1.218
C3-C8   1.516
C8-C9   1.502
C9-C10  1.504
C10-C8  1.499

angle      value (degrees)
N1-C2-C3   178.6
C2-C3-C4   107.5
C2-C3-C8   111.8
C4-C3-C8   111.5
C3-C4-N5   110.0
C4-N5-O6   117.1
C4-N5-O7   117.3
O6-N5-O7   125.6
C3-C8-C9   120.5
C3-C8-C10  121.5
C9-C8-C10  60.2
C8-C9-C10  59.8
C9-C10-C8  60.0